Computed conformers (gas phase, atoms numbered as in the SMILES, hydrogens last, ±0.1 kcal/mol)

**CN(C)[C@@H]1CC[C@@H](c2ccc(N)cc2)C1=O**

conformer: shape, energy above the lowest (kcal/mol)
- 1: C1-N2-C4-C5 -159°; C6-C7-C8-C9 178°; C10-C11-N12-H31 -28°, 0.00
- 2: C1-N2-C4-C5 -171°; C6-C7-C8-C9 76°; C10-C11-N12-H31 28°, 0.15
- 3: C1-N2-C4-C5 -160°; C6-C7-C8-C9 -43°; C10-C11-N12-H31 -157°, 0.87
- 4: C1-N2-C4-C5 61°; C6-C7-C8-C9 176°; C10-C11-N12-H31 -157°, 1.04
- 5: C1-N2-C4-C5 -166°; C6-C7-C8-C9 -179°; C10-C11-N12-H31 -156°, 1.40

**CN(C)[C@@H]1CC[C@H](c2ccc(N)cc2)C1=O**

- 1: C1-N2-C4-C5 180°; C6-C7-C8-C9 124°; C10-C11-N12-H31 -27°, 0.00
- 2: C1-N2-C4-C5 -158°; C6-C7-C8-C9 -177°; C10-C11-N12-H31 28°, 0.18
- 3: C1-N2-C4-C5 -175°; C6-C7-C8-C9 -87°; C10-C11-N12-H31 -155°, 0.96
- 4: C1-N2-C4-C5 -55°; C6-C7-C8-C9 175°; C10-C11-N12-H31 -27°, 1.41

**C=C(C)CN(C=O)Cc1ccco1**

- 1: C1-C2-C4-N5 120°; C2-C4-N5-C6 116°; C4-N5-C6-O7 -179°; C4-N5-C8-C9 -57°; N5-C8-C9-C10 119°, 0.00
- 2: C1-C2-C4-N5 -120°; C2-C4-N5-C6 -123°; C4-N5-C6-O7 -175°; C4-N5-C8-C9 78°; N5-C8-C9-C10 95°, 0.03
- 3: C1-C2-C4-N5 11°; C2-C4-N5-C6 -109°; C4-N5-C6-O7 -176°; C4-N5-C8-C9 81°; N5-C8-C9-C10 95°, 0.43
- 4: C1-C2-C4-N5 -13°; C2-C4-N5-C6 102°; C4-N5-C6-O7 -177°; C4-N5-C8-C9 -60°; N5-C8-C9-C10 115°, 0.64

**C=C[C@@H](N/C=C/NC(C)=O)c1ccco1**

- 1: C1-C2-C3-N4 131°; C2-C3-N4-C5 -81°; C3-N4-C5-C6 14°; C5-C6-N7-C8 180°; C6-N7-C8-C9 -179°, 0.00
- 2: C1-C2-C3-N4 121°; C2-C3-N4-C5 -174°; C3-N4-C5-C6 15°; C5-C6-N7-C8 178°; C6-N7-C8-C9 178°, 0.90
- 3: C1-C2-C3-N4 -5°; C2-C3-N4-C5 -68°; C3-N4-C5-C6 145°; C5-C6-N7-C8 175°; C6-N7-C8-C9 178°, 1.96
- 4: C1-C2-C3-N4 127°; C2-C3-N4-C5 -171°; C3-N4-C5-C6 10°; C5-C6-N7-C8 -178°; C6-N7-C8-C9 178°, 2.10

**C=C[C@@H](N/C=C\NC(C)=O)c1ccco1**

- 1: C1-C2-C3-N4 116°; C2-C3-N4-C5 175°; C3-N4-C5-C6 163°; C5-C6-N7-C8 -41°; C6-N7-C8-C9 -179°; hydrogen bond N4-H···O10 1.90 Å, 0.00
- 2: C1-C2-C3-N4 -131°; C2-C3-N4-C5 -176°; C3-N4-C5-C6 94°; C5-C6-N7-C8 -178°; C6-N7-C8-C9 -175°, 0.55
- 3: C1-C2-C3-N4 124°; C2-C3-N4-C5 -71°; C3-N4-C5-C6 178°; C5-C6-N7-C8 174°; C6-N7-C8-C9 176°, 0.62
- 4: C1-C2-C3-N4 124°; C2-C3-N4-C5 69°; C3-N4-C5-C6 -108°; C5-C6-N7-C8 177°; C6-N7-C8-C9 -178°, 0.70
- 5: C1-C2-C3-N4 -116°; C2-C3-N4-C5 -171°; C3-N4-C5-C6 -172°; C5-C6-N7-C8 170°; C6-N7-C8-C9 171°, 0.78

**N#C[C@@H](CF)C[N+](=O)[O-]**

- 1: C2-C3-C4-F5 66°; C2-C3-C6-N7 170°; C3-C6-N7-O8 -23°, 0.00
- 2: C2-C3-C4-F5 -178°; C2-C3-C6-N7 66°; C3-C6-N7-O8 26°, 0.49
- 3: C2-C3-C4-F5 -174°; C2-C3-C6-N7 -59°; C3-C6-N7-O8 177°, 1.01
- 4: C2-C3-C4-F5 68°; C2-C3-C6-N7 67°; C3-C6-N7-O8 31°, 1.18
- 5: C2-C3-C4-F5 -75°; C2-C3-C6-N7 -61°; C3-C6-N7-O8 134°, 2.53